Bonds broken and formed, computed (isolated molecules, 298.15 K, bond dissociation enthalpies in kJ/mol, from a machine-learned potential, ±2 kJ/mol)

O=C(CF)CCl + Cl -> ClCCl + O=CCF; broken C-C in O=C(CF)CCl 333.9, Cl-H in Cl 431.1; formed C-Cl in ClCCl 329.8, C-H in O=CCF 376.6; ΔH 765.0 - 706.4 = 58.6 kJ/mol

O=C(CO)CB(O)O + BrBr -> OB(O)CBr + O=C(Br)CO; broken C-C in O=C(CO)CB(O)O 365.6, Br-Br in BrBr 192.5; formed C-Br in OB(O)CBr 283.8, C-Br in O=C(Br)CO 291.8; ΔH 558.1 - 575.6 = -17.5 kJ/mol